# Computed geometry and vibrations (isolated molecules, Å, at the energy minimum)

## CC[C@H](NC(=O)CF)C(=O)c1cnnc(C)c1, C11H14FN3O2

Harmonic vibrations (cm^-1): 25, 32, 44, 47, 60, 80, 105, 118, 134, 153, 184, 202, 215, 247, 277, 294, 361, 377, 412, 474, 487, 504, 526, 553, 567, 647, 665, 674, 728, 757, 776, 817, 874, 905, 934, 954, 990, 1002, 1027, 1032, 1042, 1068, 1072, 1084, 1090, 1110, 1125, 1174, 1212, 1218, 1255, 1264, 1283, 1306, 1326, 1383, 1386, 1400, 1408, 1420, 1426, 1456, 1491, 1492, 1496, 1498, 1508, 1512, 1562, 1584, 1639, 1740, 1754, 3040, 3050, 3055, 3063, 3086, 3101, 3117, 3120, 3129, 3147, 3160, 3195, 3199, 3609
Zero-point energy: 647 kJ/mol
Entropy at 298.15 K (vibrations below 60 cm^-1 counted as 60): 567.1 J/(mol K)
Rotational constants (GHz): 1.057, 0.212, 0.201

31
CC[C@H](NC(=O)CF)C(=O)c1cnnc(C)c1
C -1.320 0.664 2.064
C -1.779 0.393 0.639
C -0.978 -0.725 -0.053
N -1.156 -2.000 0.595
C -2.257 -2.736 0.364
O -3.188 -2.382 -0.340
C -2.306 -4.085 1.048
F -1.164 -4.330 1.792
C 0.501 -0.397 -0.047
O 1.282 -1.024 0.637
C 0.979 0.758 -0.867
C 0.242 1.335 -1.906
N 0.686 2.347 -2.642
N 1.890 2.862 -2.395
C 2.654 2.354 -1.423
C 3.999 2.984 -1.238
C 2.229 1.287 -0.628
H -1.338 -0.248 2.659
H -0.305 1.062 2.092
H -1.975 1.389 2.542
H -1.710 1.303 0.040
H -2.822 0.078 0.621
H -1.332 -0.813 -1.082
H -0.390 -2.380 1.129
H -3.168 -4.111 1.712
H -2.405 -4.858 0.290
H -0.741 0.979 -2.180
H 4.785 2.299 -1.557
H 4.062 3.890 -1.832
H 4.173 3.224 -0.190
H 2.854 0.881 0.155

## CC[C@H](NC(=O)OC(=O)c1nnns1)[C@@H](O)OC[C@@H](CCO)NN, C11H20N6O6S

Harmonic vibrations (cm^-1): 9, 15, 22, 25, 37, 45, 52, 65, 73, 77, 98, 125, 141, 159, 168, 180, 197, 204, 223, 225, 268, 282, 288, 288, 302, 319, 346, 352, 387, 396, 423, 469, 512, 526, 536, 555, 573, 589, 596, 608, 645, 659, 703, 722, 758, 770, 799, 818, 853, 874, 878, 883, 903, 926, 938, 940, 972, 994, 1010, 1012, 1032, 1047, 1070, 1102, 1104, 1116, 1121, 1127, 1143, 1168, 1176, 1184, 1200, 1224, 1228, 1240, 1244, 1272, 1290, 1304, 1316, 1320, 1328, 1340, 1363, 1385, 1393, 1397, 1400, 1412, 1422, 1426, 1457, 1468, 1477, 1495, 1499, 1507, 1510, 1518, 1530, 1534, 1543, 1676, 1823, 1880, 2990, 3011, 3032, 3042, 3044, 3046, 3046, 3066, 3068, 3093, 3102, 3108, 3123, 3131, 3346, 3473, 3495, 3577, 3611, 3858
Zero-point energy: 920 kJ/mol
Entropy at 298.15 K (vibrations below 60 cm^-1 counted as 60): 720.7 J/(mol K)
Rotational constants (GHz): 0.428, 0.073, 0.067

44
CC[C@H](NC(=O)OC(=O)c1nnns1)[C@@H](O)OC[C@@H](CCO)NN
C -0.134 -0.235 3.430
C 0.251 1.062 2.732
C -0.307 1.217 1.318
N -1.735 0.934 1.226
C -2.643 1.534 1.996
O -2.499 2.261 2.934
O -3.946 1.089 1.605
C -4.821 2.065 1.259
O -4.547 3.195 1.005
C -6.193 1.484 1.206
N -7.235 2.159 0.789
N -8.353 1.403 0.842
N -8.196 0.204 1.275
S -6.602 -0.094 1.663
C 0.390 0.289 0.328
O -0.357 0.272 -0.853
O 1.682 0.805 0.143
C 2.675 -0.139 -0.218
C 2.774 -0.386 -1.719
C 4.103 -1.071 -2.039
C 4.372 -1.277 -3.515
O 3.469 -2.264 -4.020
N 1.587 -1.110 -2.200
N 1.590 -2.461 -1.719
H -1.211 -0.297 3.581
H 0.339 -0.284 4.410
H 0.177 -1.117 2.871
H -0.085 1.905 3.330
H 1.335 1.139 2.641
H -0.118 2.235 0.968
H -2.045 0.514 0.365
H 0.475 -0.727 0.734
H 0.185 -0.239 -1.496
H 2.505 -1.091 0.292
H 3.619 0.277 0.131
H 2.741 0.587 -2.218
H 4.158 -2.033 -1.527
H 4.910 -0.451 -1.642
H 4.241 -0.336 -4.059
H 5.402 -1.611 -3.654
H 3.718 -2.474 -4.921
H 1.618 -1.119 -3.213
H 0.628 -2.767 -1.682
H 2.083 -3.048 -2.383

## CC[C@H](N[C@H]1COC[C@H](OC)C1)c1ncco1, C12H20N2O3

Harmonic vibrations (cm^-1): 21, 37, 45, 55, 80, 91, 99, 133, 147, 187, 224, 240, 256, 283, 308, 330, 347, 372, 399, 437, 471, 521, 555, 582, 624, 721, 752, 769, 772, 798, 820, 854, 873, 887, 910, 926, 927, 951, 957, 982, 1006, 1017, 1072, 1087, 1100, 1118, 1120, 1135, 1146, 1153, 1161, 1174, 1183, 1186, 1208, 1224, 1242, 1265, 1283, 1294, 1314, 1323, 1330, 1349, 1356, 1376, 1382, 1390, 1391, 1403, 1411, 1416, 1428, 1478, 1484, 1489, 1492, 1502, 1504, 1508, 1515, 1520, 1525, 1566, 1618, 2967, 2982, 2984, 2996, 2998, 3030, 3038, 3043, 3063, 3073, 3085, 3090, 3103, 3114, 3115, 3137, 3138, 3275, 3307, 3483
Zero-point energy: 843 kJ/mol
Entropy at 298.15 K (vibrations below 60 cm^-1 counted as 60): 554.6 J/(mol K)
Rotational constants (GHz): 0.635, 0.323, 0.252

37
CC[C@H](N[C@H]1COC[C@H](OC)C1)c1ncco1
C 1.665 -2.612 -2.782
C 2.193 -2.237 -1.405
C 1.164 -1.476 -0.570
N 0.855 -0.203 -1.209
C -0.049 0.671 -0.464
C -0.233 1.937 -1.287
O -1.124 2.844 -0.671
C -2.409 2.275 -0.542
C -2.395 1.018 0.317
O -1.998 1.263 1.652
C -2.893 2.076 2.373
C -1.406 0.012 -0.251
C 1.631 -1.325 0.844
N 1.149 -1.873 1.910
C 1.950 -1.389 2.941
C 2.879 -0.561 2.424
O 2.692 -0.508 1.070
H 0.788 -3.253 -2.692
H 2.420 -3.154 -3.350
H 1.376 -1.727 -3.343
H 3.093 -1.622 -1.495
H 2.481 -3.135 -0.856
H 0.252 -2.071 -0.514
H 1.730 0.291 -1.358
H 0.352 0.955 0.517
H 0.713 2.465 -1.404
H -0.602 1.658 -2.283
H -3.047 3.046 -0.115
H -2.809 2.010 -1.530
H -3.409 0.593 0.312
H -2.851 3.119 2.053
H -3.922 1.715 2.272
H -2.600 2.020 3.418
H -1.334 -0.829 0.438
H -1.771 -0.357 -1.213
H 1.790 -1.668 3.966
H 3.680 0.029 2.827

## CC[C@H](N[C@H]1COC[C@@H](OC)C1)c1ncco1, C12H20N2O3

Harmonic vibrations (cm^-1): 6, 26, 52, 57, 80, 94, 122, 128, 147, 181, 206, 235, 250, 258, 306, 332, 353, 386, 393, 441, 472, 494, 519, 532, 612, 623, 721, 754, 775, 794, 862, 874, 883, 905, 921, 930, 957, 971, 974, 993, 1010, 1029, 1078, 1102, 1110, 1119, 1135, 1142, 1151, 1161, 1166, 1180, 1184, 1198, 1203, 1211, 1230, 1234, 1276, 1288, 1309, 1319, 1328, 1343, 1351, 1358, 1381, 1396, 1402, 1413, 1419, 1421, 1425, 1481, 1489, 1495, 1501, 1502, 1503, 1513, 1516, 1519, 1528, 1564, 1612, 2979, 2984, 2996, 3000, 3003, 3029, 3032, 3041, 3062, 3065, 3080, 3088, 3095, 3113, 3124, 3138, 3138, 3276, 3309, 3484
Zero-point energy: 843 kJ/mol
Entropy at 298.15 K (vibrations below 60 cm^-1 counted as 60): 556.8 J/(mol K)
Rotational constants (GHz): 0.595, 0.278, 0.253

37
CC[C@H](N[C@H]1COC[C@@H](OC)C1)c1ncco1
C 1.656 -1.796 2.971
C 2.370 -1.378 1.695
C 1.473 -0.563 0.760
N 0.371 -1.385 0.292
C -0.596 -0.715 -0.575
C -1.655 -1.740 -0.955
O -2.655 -1.175 -1.777
C -3.357 -0.154 -1.095
C -2.425 0.982 -0.716
O -3.214 1.932 -0.028
C -2.591 3.190 0.099
C -1.271 0.455 0.130
C 2.292 0.000 -0.363
N 2.558 -0.549 -1.501
C 3.396 0.361 -2.139
C 3.585 1.424 -1.331
O 2.878 1.210 -0.179
H 1.329 -0.920 3.533
H 0.778 -2.395 2.743
H 2.318 -2.377 3.611
H 2.725 -2.254 1.146
H 3.251 -0.780 1.934
H 1.069 0.278 1.327
H 0.771 -2.161 -0.227
H -0.133 -0.352 -1.502
H -1.213 -2.557 -1.525
H -2.098 -2.149 -0.038
H -3.826 -0.549 -0.185
H -4.135 0.202 -1.765
H -2.031 1.429 -1.638
H -3.315 3.859 0.554
H -2.302 3.584 -0.880
H -1.704 3.146 0.736
H -0.555 1.256 0.323
H -1.668 0.116 1.091
H 3.791 0.183 -3.122
H 4.133 2.343 -1.403

## CC[C@H](N[C@@H]1COC[C@@H](OC)C1)c1ncco1, C12H20N2O3

Harmonic vibrations (cm^-1): 18, 55, 69, 72, 83, 99, 112, 146, 163, 189, 240, 246, 259, 269, 281, 317, 362, 408, 417, 462, 473, 490, 521, 573, 624, 674, 719, 752, 764, 782, 831, 874, 876, 889, 907, 918, 930, 946, 956, 975, 1021, 1046, 1068, 1094, 1097, 1109, 1127, 1134, 1142, 1149, 1162, 1170, 1178, 1184, 1202, 1218, 1225, 1235, 1268, 1286, 1297, 1312, 1332, 1340, 1351, 1365, 1369, 1380, 1401, 1409, 1419, 1426, 1429, 1482, 1491, 1492, 1495, 1501, 1505, 1508, 1512, 1513, 1514, 1561, 1609, 2991, 2993, 3002, 3013, 3026, 3036, 3038, 3043, 3053, 3062, 3087, 3094, 3115, 3121, 3122, 3124, 3136, 3270, 3305, 3526
Zero-point energy: 844 kJ/mol
Entropy at 298.15 K (vibrations below 60 cm^-1 counted as 60): 547.2 J/(mol K)
Rotational constants (GHz): 0.649, 0.393, 0.275

37
CC[C@H](N[C@@H]1COC[C@@H](OC)C1)c1ncco1
C -2.841 2.982 -0.311
C -1.417 2.801 0.194
C -1.068 1.347 0.522
N 0.300 1.282 1.000
C 0.674 0.105 1.777
C 2.080 0.329 2.310
O 3.028 0.304 1.258
C 3.089 -0.976 0.656
C 1.762 -1.340 0.013
O 1.915 -2.653 -0.495
C 0.968 -2.972 -1.490
C 0.646 -1.249 1.048
C -1.347 0.490 -0.680
N -0.674 0.435 -1.782
C -1.390 -0.448 -2.584
C -2.472 -0.880 -1.905
O -2.460 -0.285 -0.673
H -3.565 2.609 0.414
H -3.003 2.449 -1.248
H -3.055 4.034 -0.489
H -0.705 3.153 -0.555
H -1.249 3.383 1.099
H -1.723 0.998 1.324
H 0.951 1.431 0.239
H -0.011 0.059 2.629
H 2.155 1.310 2.772
H 2.326 -0.444 3.048
H 3.877 -0.942 -0.092
H 3.344 -1.738 1.404
H 1.564 -0.646 -0.812
H 1.186 -3.982 -1.825
H -0.056 -2.937 -1.109
H 1.045 -2.284 -2.337
H 0.814 -2.043 1.782
H -0.329 -1.432 0.595
H -1.072 -0.701 -3.579
H -3.284 -1.549 -2.116